## Computed electron affinities of radicals (isolated molecules, 298.15 K, machine-learned potential, ±0.5 kcal/mol)

{"radical": "CCOC(=O)[C](N)CN", "anion": "CCOC(=O)[C-](N)CN", "electron_affinity_kcal_per_mol": 24.0}
{"radical": "CCOC(=O)C(N)C[NH]", "anion": "CCOC(=O)C(N)C[NH-]", "electron_affinity_kcal_per_mol": 30.3}
{"radical": "CCOC(=O)C([NH])CN", "anion": "CCOC(=O)C([NH-])CN", "electron_affinity_kcal_per_mol": 32.3}
{"radical": "[CH2]C(=O)NC1CCC=C1CCl", "anion": "[CH2-]C(=O)NC1CCC=C1CCl", "electron_affinity_kcal_per_mol": 43.6}
{"radical": "CC(=O)[N]C1CCC=C1CCl", "anion": "CC(=O)[N-]C1CCC=C1CCl", "electron_affinity_kcal_per_mol": 68.0}
{"radical": "CN(C(=O)[N]c1onnc1N(O)CCO)C1CS1", "anion": "CN(C(=O)[N-]c1onnc1N(O)CCO)C1CS1", "electron_affinity_kcal_per_mol": 79.2}